Reaction enthalpies from bond strengths, computed (isolated molecules, 298.15 K, bond dissociation enthalpies in kJ/mol, from a machine-learned potential, ±2 kJ/mol)

COC1CC1C(N)=O + ClCl -> COC1C(Cl)C1C(N)=O + Cl
Broken: C-H in COC1CC1C(N)=O 458.8, Cl-Cl in ClCl 242.0
Formed: C-Cl in COC1C(Cl)C1C(N)=O 377.8, H-Cl in Cl 431.1
ΔH = 700.8 - 808.9 = -108.1 kJ/mol